Effects of one substituent (computed, gas phase, 298.15 K, ±2 kJ/mol)

**Bond dissociation enthalpy**

{"substituent": "methoxycarbonyl", "molecule": "COC(=O)c1ccc(CO)[nH]1", "product": "COC(=O)c1c[c]c(CO)[nH]1 + [H]", "bond_dissociation_enthalpy_kj_per_mol": 500.0}
{"substituent": "ethyl", "molecule": "CCc1ccc(CO)[nH]1", "product": "CCc1c[c]c(CO)[nH]1 + [H]", "bond_dissociation_enthalpy_kj_per_mol": 498.6}
{"substituent": "H", "molecule": "OCc1ccc[nH]1", "product": "OCc1[c]cc[nH]1 + [H]", "bond_dissociation_enthalpy_kj_per_mol": 499.2}
{"substituent": "silyl", "molecule": "OCc1ccc([SiH3])[nH]1", "product": "OCc1[c]cc([SiH3])[nH]1 + [H]", "bond_dissociation_enthalpy_kj_per_mol": 498.6}
{"substituent": "mercapto", "molecule": "OCc1ccc(S)[nH]1", "product": "OCc1[c]cc(S)[nH]1 + [H]", "bond_dissociation_enthalpy_kj_per_mol": 498.7}
{"substituent": "formyl", "molecule": "O=Cc1ccc(CO)[nH]1", "product": "O=Cc1c[c]c(CO)[nH]1 + [H]", "bond_dissociation_enthalpy_kj_per_mol": 500.4}
{"substituent": "isopropyl", "molecule": "CC(C)c1ccc(CO)[nH]1", "product": "CC(C)c1c[c]c(CO)[nH]1 + [H]", "bond_dissociation_enthalpy_kj_per_mol": 498.5}
{"substituent": "carboxy", "molecule": "O=C(O)c1ccc(CO)[nH]1", "product": "O=C(O)c1c[c]c(CO)[nH]1 + [H]", "bond_dissociation_enthalpy_kj_per_mol": 500.5}

{"substituent": "acetoxy", "molecule": "CC(=O)Oc1cccc(C(=O)OCC(F)(F)F)c1", "product": "CC(=O)Oc1[c]c(C(=O)OCC(F)(F)F)ccc1 + [H]", "bond_dissociation_enthalpy_kj_per_mol": 481.6}
{"substituent": "vinyl", "molecule": "C=Cc1cccc(C(=O)OCC(F)(F)F)c1", "product": "C=Cc1[c]c(C(=O)OCC(F)(F)F)ccc1 + [H]", "bond_dissociation_enthalpy_kj_per_mol": 474.2}
{"substituent": "methylthio", "molecule": "CSc1cccc(C(=O)OCC(F)(F)F)c1", "product": "CSc1[c]c(C(=O)OCC(F)(F)F)ccc1 + [H]", "bond_dissociation_enthalpy_kj_per_mol": 473.8}
{"substituent": "methyl", "molecule": "Cc1cccc(C(=O)OCC(F)(F)F)c1", "product": "Cc1[c]c(C(=O)OCC(F)(F)F)ccc1 + [H]", "bond_dissociation_enthalpy_kj_per_mol": 476.1}
{"substituent": "bromo", "molecule": "O=C(OCC(F)(F)F)c1cccc(Br)c1", "product": "O=C(OCC(F)(F)F)c1[c]c(Br)ccc1 + [H]", "bond_dissociation_enthalpy_kj_per_mol": 482.5}
{"substituent": "methoxycarbonyl", "molecule": "COC(=O)c1cccc(C(=O)OCC(F)(F)F)c1", "product": "COC(=O)c1[c]c(C(=O)OCC(F)(F)F)ccc1 + [H]", "bond_dissociation_enthalpy_kj_per_mol": 481.2}
{"substituent": "methylsulfonyl", "molecule": "CS(=O)(=O)c1cccc(C(=O)OCC(F)(F)F)c1", "product": "CS(=O)(=O)c1[c]c(C(=O)OCC(F)(F)F)ccc1 + [H]", "bond_dissociation_enthalpy_kj_per_mol": 482.8}
{"substituent": "cyclopropyl", "molecule": "O=C(OCC(F)(F)F)c1cccc(C2CC2)c1", "product": "O=C(OCC(F)(F)F)c1[c]c(C2CC2)ccc1 + [H]", "bond_dissociation_enthalpy_kj_per_mol": 477.1}

**Deprotonation enthalpy**

{"substituent": "amino", "molecule": "CC(C)c1ccc2nc(N)[nH]c2c1", "product": "CC(C)c1ccc2nc(N)[n-]c2c1", "deprotonation_enthalpy_kj_per_mol": 1423.2}
{"substituent": "bromo", "molecule": "CC(C)c1ccc2nc(Br)[nH]c2c1", "product": "CC(C)c1ccc2nc(Br)[n-]c2c1", "deprotonation_enthalpy_kj_per_mol": 1387.9}
{"substituent": "nitro", "molecule": "CC(C)c1ccc2nc([N+](=O)[O-])[nH]c2c1", "product": "CC(C)c1ccc2nc([N+](=O)[O-])[n-]c2c1", "deprotonation_enthalpy_kj_per_mol": 1361.8}
{"substituent": "acetamido", "molecule": "CC(=O)Nc1nc2ccc(C(C)C)cc2[nH]1", "product": "CC(=O)Nc1nc2ccc(C(C)C)cc2[n-]1", "deprotonation_enthalpy_kj_per_mol": 1404.0}
{"substituent": "acetoxy", "molecule": "CC(=O)Oc1nc2ccc(C(C)C)cc2[nH]1", "product": "CC(=O)Oc1nc2ccc(C(C)C)cc2[n-]1", "deprotonation_enthalpy_kj_per_mol": 1391.2}
{"substituent": "methylsulfonyl", "molecule": "CC(C)c1ccc2nc(S(C)(=O)=O)[nH]c2c1", "product": "CC(C)c1ccc2nc(S(C)(=O)=O)[n-]c2c1", "deprotonation_enthalpy_kj_per_mol": 1373.9}
{"substituent": "trifluoromethyl", "molecule": "CC(C)c1ccc2nc(C(F)(F)F)[nH]c2c1", "product": "CC(C)c1ccc2nc(C(F)(F)F)[n-]c2c1", "deprotonation_enthalpy_kj_per_mol": 1377.7}
{"substituent": "hydroxy", "molecule": "CC(C)c1ccc2nc(O)[nH]c2c1", "product": "CC(C)c1ccc2nc(O)[n-]c2c1", "deprotonation_enthalpy_kj_per_mol": 1417.1}